Bond lengths and angles, computed (isolated molecules, atoms numbered as in the SMILES, hydrogens last):

**O=C(Nc1c2ccccc2cc2cnccc12)c1cccnc1**

bond: length (Å)
- O1=C2: 1.214
- C2-N3: 1.372
- N3-C4: 1.417
- C4:C5: 1.403
- C5:C6: 1.426
- C6:C7: 1.364
- C7:C8: 1.422
- C8:C9: 1.362
- C9:C10: 1.427
- C10:C11: 1.395
- C11:C12: 1.391
- C12:C13: 1.429
- C13:N14: 1.304
- N14:C15: 1.371
- C15:C16: 1.363
- C16:C17: 1.425
- C2-C18: 1.495
- C18:C19: 1.393
- C19:C20: 1.384
- C20:C21: 1.392
- C21:N22: 1.334
- N22:C23: 1.335
- C17:C4: 1.401
- C23:C18: 1.394
- C10:C5: 1.432
- C17:C12: 1.424
- N3-H24: 1.005
- C6-H25: 1.079
- C7-H26: 1.081
- C8-H27: 1.081
- C9-H28: 1.082
- C11-H29: 1.083
- C13-H30: 1.085
- C15-H31: 1.081
- C16-H32: 1.081
- C19-H33: 1.080
- C20-H34: 1.080
- C21-H35: 1.082
- C23-H36: 1.084

angle: value (degrees)
- O1-C2-N3: 123.0
- O1-C2-C18: 121.7
- N3-C2-C18: 115.3
- C2-N3-C4: 123.0
- N3-C4-C5: 120.3
- N3-C4-C17: 118.7
- C5-C4-C17: 121.0
- C4-C5-C6: 122.4
- C4-C5-C10: 119.1
- C6-C5-C10: 118.5
- C5-C6-C7: 120.7
- C6-C7-C8: 120.9
- C7-C8-C9: 120.1
- C8-C9-C10: 120.8

**CS(=O)(=O)c1cn[nH]c1Nc1ccccc1**

bond: length (Å)
- C1-S2: 1.766
- S2=O3: 1.430
- S2=O4: 1.443
- S2-C5: 1.716
- C5:C6: 1.416
- C6:N7: 1.316
- N7:N8: 1.368
- N8:C9: 1.345
- C9-N10: 1.365
- N10-C11: 1.404
- C11:C12: 1.395
- C12:C13: 1.388
- C13:C14: 1.391
- C14:C15: 1.389
- C15:C16: 1.391
- C9:C5: 1.393
- C16:C11: 1.396
- C1-H17: 1.086
- C1-H18: 1.088
- C1-H19: 1.087
- C6-H20: 1.076
- N8-H21: 1.003
- N10-H22: 1.012
- C12-H23: 1.082
- C13-H24: 1.081
- C14-H25: 1.080
- C15-H26: 1.081
- C16-H27: 1.081

angle: value (degrees)
- C1-S2-O3: 107.5
- C1-S2-O4: 106.7
- C1-S2-C5: 105.3
- O3-S2-O4: 120.4
- O3-S2-C5: 109.2
- O4-S2-C5: 106.8
- S2-C5-C6: 129.5
- S2-C5-C9: 125.4
- C6-C5-C9: 105.0
- C5-C6-N7: 111.7
- C6-N7-N8: 104.4
- N7-N8-C9: 113.3
- N8-C9-N10: 125.9
- N8-C9-C5: 105.5

**C#CC1=C[C@@H]1Oc1ccccc1**

bond: length (Å)
- C1#C2: 1.207
- C2-C3: 1.397
- C3=C4: 1.307
- C4-C5: 1.469
- C5-O6: 1.407
- O6-C7: 1.367
- C7:C8: 1.394
- C8:C9: 1.386
- C9:C10: 1.394
- C10:C11: 1.387
- C11:C12: 1.394
- C5-C3: 1.492
- C12:C7: 1.392
- C1-H13: 1.062
- C4-H14: 1.074
- C5-H15: 1.086
- C8-H16: 1.080
- C9-H17: 1.081
- C10-H18: 1.080
- C11-H19: 1.081
- C12-H20: 1.080

angle: value (degrees)
- C1-C2-C3: 177.4
- C2-C3-C4: 151.6
- C2-C3-C5: 145.4
- C4-C3-C5: 62.9
- C3-C4-C5: 64.7
- C4-C5-O6: 116.8
- C4-C5-C3: 52.4
- O6-C5-C3: 119.8
- C5-O6-C7: 116.4
- O6-C7-C8: 115.9
- O6-C7-C12: 123.8
- C8-C7-C12: 120.3
- C7-C8-C9: 119.8
- C8-C9-C10: 120.5

**C[P@@](CF)c1occc1C(=O)Nc1ncnc(S(C)(=O)=O)n1**

bond: length (Å)
- C1-P2: 1.832
- P2-C3: 1.842
- C3-F4: 1.391
- P2-C5: 1.815
- C5:O6: 1.355
- O6:C7: 1.365
- C7:C8: 1.349
- C8:C9: 1.434
- C9-C10: 1.459
- C10=O11: 1.215
- C10-N12: 1.409
- N12-C13: 1.362
- C13:N14: 1.347
- N14:C15: 1.319
- C15:N16: 1.343
- N16:C17: 1.323
- C17-S18: 1.802
- S18-C19: 1.760
- S18=O20: 1.431
- S18=O21: 1.428
- C17:N22: 1.320
- C9:C5: 1.374
- N22:C13: 1.331
- C1-H23: 1.088
- C1-H24: 1.090
- C1-H25: 1.086
- C3-H26: 1.088
- C3-H27: 1.091
- C7-H28: 1.074
- C8-H29: 1.074
- N12-H30: 1.010
- C15-H31: 1.082
- C19-H32: 1.084
- C19-H33: 1.088
- C19-H34: 1.085

angle: value (degrees)
- C1-P2-C3: 99.6
- C1-P2-C5: 99.3
- C3-P2-C5: 98.9
- P2-C3-F4: 113.4
- P2-C5-O6: 119.9
- P2-C5-C9: 130.8
- O6-C5-C9: 109.1
- C5-O6-C7: 107.6
- O6-C7-C8: 110.9
- C7-C8-C9: 105.6
- C8-C9-C10: 131.8
- C8-C9-C5: 106.8
- C10-C9-C5: 121.2
- C9-C10-O11: 122.4

**C/C(=C\C1CC1)[Si](C)(C)C**

bond: length (Å)
- C1-C2: 1.510
- C2=C3: 1.345
- C3-C4: 1.474
- C4-C5: 1.511
- C5-C6: 1.496
- C2-Si7: 1.868
- Si7-C8: 1.872
- Si7-C9: 1.872
- Si7-C10: 1.868
- C6-C4: 1.511
- C1-H11: 1.092
- C1-H12: 1.088
- C1-H13: 1.092
- C3-H14: 1.088
- C4-H15: 1.079
- C5-H16: 1.080
- C5-H17: 1.079
- C6-H18: 1.080
- C6-H19: 1.079
- C8-H20: 1.091
- C8-H21: 1.091
- C8-H22: 1.091
- C9-H23: 1.091
- C9-H24: 1.091
- C9-H25: 1.092
- C10-H26: 1.091
- C10-H27: 1.091
- C10-H28: 1.091

angle: value (degrees)
- C1-C2-C3: 122.9
- C1-C2-Si7: 117.1
- C3-C2-Si7: 120.0
- C2-C3-C4: 128.1
- C3-C4-C5: 118.0
- C3-C4-C6: 118.1
- C5-C4-C6: 59.3
- C4-C5-C6: 60.3
- C5-C6-C4: 60.4
- C2-Si7-C8: 109.1
- C2-Si7-C9: 109.4
- C2-Si7-C10: 110.8
- C8-Si7-C9: 108.5
- C8-Si7-C10: 109.6

**CC(C)[C@@H](CO)C(=O)O**

bond: length (Å)
- C1-C2: 1.525
- C2-C3: 1.526
- C2-C4: 1.551
- C4-C5: 1.527
- C5-O6: 1.411
- C4-C7: 1.506
- C7=O8: 1.209
- C7-O9: 1.346
- C1-H10: 1.090
- C1-H11: 1.090
- C1-H12: 1.089
- C2-H13: 1.093
- C3-H14: 1.092
- C3-H15: 1.087
- C3-H16: 1.090
- C4-H17: 1.094
- C5-H18: 1.094
- C5-H19: 1.089
- O6-H20: 0.963
- O9-H21: 0.966

angle: value (degrees)
- C1-C2-C3: 110.4
- C1-C2-C4: 111.5
- C3-C2-C4: 113.5
- C2-C4-C5: 113.5
- C2-C4-C7: 111.7
- C5-C4-C7: 109.7
- C4-C5-O6: 114.0
- C4-C7-O8: 125.3
- C4-C7-O9: 113.0
- O8-C7-O9: 121.7